## Calculated reaction energies (isolated molecules, 298.15 K, ±0.6 kcal/mol)

reaction,type,ΔH (kcal/mol)
CS(=O)(=O)CC(O)Br + C ⇌ CC(O)Br + CS(C)(=O)=O,exchange of groups with methane,2.2
C#Cc1cc(C#N)cc(SC)n1 + C ⇌ C#Cc1cc(C)cc(SC)n1 + C#N,exchange of groups with methane,5.0